Conformers, calculated (isolated molecules, atoms numbered as in the SMILES, hydrogens last, machine-learned potential, ±0.1 kcal/mol)

CP(C)c1ccc(/C=N\[C@H]2CCCSC2)cc1:

conformer	shape	relative energy (kcal/mol)
1	C1-P2-C4-C5 -46°; C6-C7-C8-N9 -137°; C8-N9-C10-C11 130°	0.00
2	C1-P2-C4-C5 -76°; C6-C7-C8-N9 -43°; C8-N9-C10-C11 107°	0.22
3	C1-P2-C4-C5 -149°; C6-C7-C8-N9 -44°; C8-N9-C10-C11 106°	0.34
4	C1-P2-C4-C5 -110°; C6-C7-C8-N9 77°; C8-N9-C10-C11 -93°; N9 on C10 equatorial	0.58
5	C1-P2-C4-C5 70°; C6-C7-C8-N9 139°; C8-N9-C10-C11 109°	1.03

CP(C)c1ccc(C=O)cn1:

conformer	shape	relative energy (kcal/mol)
1	C1-P2-C4-C5 134°; C6-C7-C8-O9 1°	0.00
2	C1-P2-C4-C5 -128°; C6-C7-C8-O9 179°	0.47
3	C1-P2-C4-C5 51°; C6-C7-C8-O9 0°	2.80
4	C1-P2-C4-C5 -50°; C6-C7-C8-O9 180°	3.66

CP(C)c1ccc(CCO)c(C(=O)c2nnns2)n1:

conformer	shape	relative energy (kcal/mol)
1	C1-P2-C4-C5 22°; C6-C7-C8-C9 -90°; C7-C8-C9-O10 62°; C8-C9-O10-H32 -80°; C7-C11-C12-O13 -21°	0.00
2	C1-P2-C4-C5 57°; C6-C7-C8-C9 -101°; C7-C8-C9-O10 -58°; C8-C9-O10-H32 -78°; C7-C11-C12-O13 42°	0.36
3	C1-P2-C4-C5 138°; C6-C7-C8-C9 -88°; C7-C8-C9-O10 -178°; C8-C9-O10-H32 72°; C7-C11-C12-O13 -30°	1.65
4	C1-P2-C4-C5 141°; C6-C7-C8-C9 -86°; C7-C8-C9-O10 175°; C8-C9-O10-H32 173°; C7-C11-C12-O13 -34°	2.18
5	C1-P2-C4-C5 -157°; C6-C7-C8-C9 -86°; C7-C8-C9-O10 175°; C8-C9-O10-H32 172°; C7-C11-C12-O13 -34°	2.35